Tautomers, calculated (gas phase, 298.15 K, ±0.4 to 0.9 kcal/mol)

tautomer A: tautomer B; ΔH (A to B) (kcal/mol); ΔG (A to B) (kcal/mol); B at equilibrium (%)
O=C(O)CC=C=CC1CC1: OC(O)=CC=C=CC1CC1; 17.9; 18.1; <1
COC(=O)C1CC(=O)N(N(C)C)C1: COC(O)=C1C=C(O)N(N(C)C)C1; 46.2; 46.0; <1
COC(=O)C1CC(=O)N(N(C)C)C1: COC(O)=C1CC(=O)N(N(C)C)C1; 26.5; 25.7; <1
COC(=O)C1CC(=O)N(N(C)C)C1: COC(=O)C1C=C(O)N(N(C)C)C1; 22.2; 22.8; <1
O=C(C[N+](=O)[O-])c1cccc(C2CC2)c1: [O-][N+](O)=C=C(O)c1cccc(C2CC2)c1; 46.0; 45.4; <1
O=C(C[N+](=O)[O-])c1cccc(C2CC2)c1: O=C(C=[N+]([O-])O)c1cccc(C2CC2)c1; 2.6; 3.5; <1
O=C(C[N+](=O)[O-])c1cccc(C2CC2)c1: O=[N+]([O-])C=C(O)c1cccc(C2CC2)c1; -0.6; 0.4; 35
N#Cc1ccc(CC(=O)C(=O)CO)cc1: N#Cc1ccc(CC(O)C(=O)C=O)cc1; 3.5; 3.9; <1
N#Cc1ccc(CC(=O)C(=O)CO)cc1: N#Cc1ccc(C=C(O)C(O)C=O)cc1; 4.3; 5.2; <1
N#Cc1ccc(CC(=O)C(=O)CO)cc1: N#Cc1ccc(CC(O)=C(O)C=O)cc1; -1.4; -0.5; 68
N#Cc1ccc(CC(=O)C(=O)CO)cc1: N#Cc1ccc(C=C(O)C(O)=CO)cc1; 9.9; 10.0; <1
CC(=O)OPCB(O)O: C=C(O)OPCB(O)O; 25.3; 26.2; <1
C#CC1CCC(=O)C(Cc2ccccc2)C1: C#CC1CCC(O)=C(Cc2ccccc2)C1; 9.3; 9.2; <1
C#CC1CCC(=O)C(Cc2ccccc2)C1: C#CC1CC=C(O)C(Cc2ccccc2)C1; 10.2; 10.2; <1
CN(C)CC(=O)N(C)C[Si](C)(C)C: CN(C)C=C(O)N(C)C[Si](C)(C)C; 20.3; 20.5; <1
ON=Cn1nnc(Cl)n1: O=NCn1nnc(Cl)n1; 12.6; 12.5; <1
C=CC=Cc1ccc(N)cc1: C=CCC=C1C=CC(=N)C=C1; 23.2; 23.3; <1
COC(=O)C(O)C(N)=O: COC(=O)C(=O)C(N)O; 21.3; 20.5; <1
COC(=O)C(O)C(N)=O: COC(O)C(=O)C(=N)O; 29.1; 28.7; <1
COC(=O)C(O)C(N)=O: COC(=O)C(O)=C(N)O; 10.0; 9.9; <1
COC(=O)C(O)C(N)=O: COC(O)=C(O)C(N)=O; 13.1; 12.4; <1
CCC(C)(C[N+](=O)[O-])C1(N)CC(C)(N)Cc2nonc21: CCC(C)(C=[N+]([O-])O)C1(N)CC(C)(N)Cc2nonc21; 13.2; 13.0; <1